## Proton affinity by substituent, computed (gas phase, 298.15 K, ±0.02 eV)

substituent	molecule	product	proton affinity (eV)
cyano	N#CCOC(=O)C(O)c1ccccc1	N#CC[OH+]C(=O)C(O)c1ccccc1	7.653
trifluoromethyl	O=C(OCC(F)(F)F)C(O)c1ccccc1	O=C([OH+]CC(F)(F)F)C(O)c1ccccc1	7.756
fluoro	O=C(OCF)C(O)c1ccccc1	O=C([OH+]CF)C(O)c1ccccc1	7.815
chloro	O=C(OCCl)C(O)c1ccccc1	O=C([OH+]CCl)C(O)c1ccccc1	7.846
bromo	O=C(OCBr)C(O)c1ccccc1	O=C([OH+]CBr)C(O)c1ccccc1	7.853
mercapto	O=C(OCS)C(O)c1ccccc1	O=C([OH+]CS)C(O)c1ccccc1	7.983
H	COC(=O)C(O)c1ccccc1	C[OH+]C(=O)C(O)c1ccccc1	8.020
hydroxy	O=C(OCO)C(O)c1ccccc1	O=C([OH+]CO)C(O)c1ccccc1	8.029
methoxy	COCOC(=O)C(O)c1ccccc1	COC[OH+]C(=O)C(O)c1ccccc1	8.039
ethynyl	C#CCOC(=O)C(O)c1ccccc1	C#CC[OH+]C(=O)C(O)c1ccccc1	8.057
formyl	O=CCOC(=O)C(O)c1ccccc1	O=CC[OH+]C(=O)C(O)c1ccccc1	8.105
acetoxy	CC(=O)OCOC(=O)C(O)c1ccccc1	CC(=O)OC[OH+]C(=O)C(O)c1ccccc1	8.110
carboxy	O=C(O)COC(=O)C(O)c1ccccc1	O=C(O)C[OH+]C(=O)C(O)c1ccccc1	8.110
methyl	CCOC(=O)C(O)c1ccccc1	CC[OH+]C(=O)C(O)c1ccccc1	8.133
methylthio	CSCOC(=O)C(O)c1ccccc1	CSC[OH+]C(=O)C(O)c1ccccc1	8.133
ethyl	CCCOC(=O)C(O)c1ccccc1	CCC[OH+]C(=O)C(O)c1ccccc1	8.180
vinyl	C=CCOC(=O)C(O)c1ccccc1	C=CC[OH+]C(=O)C(O)c1ccccc1	8.199
isopropyl	CC(C)COC(=O)C(O)c1ccccc1	CC(C)C[OH+]C(=O)C(O)c1ccccc1	8.218
methoxycarbonyl	COC(=O)COC(=O)C(O)c1ccccc1	COC(=O)C[OH+]C(=O)C(O)c1ccccc1	8.244
hydroxymethyl	O=C(OCCO)C(O)c1ccccc1	O=C([OH+]CCO)C(O)c1ccccc1	8.245
phenyl	O=C(OCc1ccccc1)C(O)c1ccccc1	O=C([OH+]Cc1ccccc1)C(O)c1ccccc1	8.264
cyclopropyl	O=C(OCC1CC1)C(O)c1ccccc1	O=C([OH+]CC1CC1)C(O)c1ccccc1	8.277
acetyl	CC(=O)COC(=O)C(O)c1ccccc1	CC(=O)C[OH+]C(=O)C(O)c1ccccc1	8.279
tert-butyl	CC(C)(C)COC(=O)C(O)c1ccccc1	CC(C)(C)C[OH+]C(=O)C(O)c1ccccc1	8.279